Reaction enthalpies from bond strengths (calculated, gas phase, 298.15 K, bond dissociation enthalpies in kJ/mol, ±2 kJ/mol)

Nc1cc(=O)c2ccccc2o1 + chloromethane, CCl → Cc1cc(=O)c2ccccc2o1 + NCl
Broken: C-N in Nc1cc(=O)c2ccccc2o1 461, C-Cl in chloromethane, CCl 350
Formed: C-C in Cc1cc(=O)c2ccccc2o1 448, N-Cl in NCl 256
ΔH = 811 - 704 = 107 kJ/mol

O=c1cc(-c2ccncc2)oc2ccccc12 + water, O → O=c1cc(O)oc2ccccc12 + pyridine, c1ccncc1
Broken: C-C in O=c1cc(-c2ccncc2)oc2ccccc12 495, O-H in water, O 496
Formed: C-O in O=c1cc(O)oc2ccccc12 488, C-H in pyridine, c1ccncc1 468
ΔH = 991 - 956 = 35 kJ/mol

O=c1ccoc2ccccc12 + hydrogen peroxide, OO → O=c1cc(O)oc2ccccc12 + water, O
Broken: C-H in O=c1ccoc2ccccc12 471, O-O in hydrogen peroxide, OO 210
Formed: C-O in O=c1cc(O)oc2ccccc12 488, H-O in water, O 496
ΔH = 681 - 984 = -303 kJ/mol